Relaxed molecules, calculated positions (Å). Atoms in no particular order

Positions:
C1 -0.909 -2.021 -1.815
C2 0.302 1.554 3.085
O3 1.483 -0.398 2.394
H4 1.584 2.188 -1.130
H5 -0.522 -1.280 1.267
O6 0.223 3.122 0.053
H7 -1.632 -0.272 2.203
H8 0.232 -2.468 -3.672
C9 -0.018 -0.859 -2.161
N10 0.179 0.884 -0.424
C11 0.339 -2.241 -2.623
H12 -0.593 1.549 3.707
C13 -0.739 -0.258 1.575
H14 -0.385 -0.176 -2.916
H15 1.180 1.742 3.694
H16 1.753 0.167 -1.535
C17 -1.016 0.639 0.365
C18 0.685 2.140 -0.500
H19 -0.903 -2.366 -0.792
H20 -1.860 -2.101 -2.318
C21 0.451 0.239 2.372
H22 -1.378 1.614 0.679
H23 -1.776 0.174 -0.264
H24 1.171 -2.728 -2.134
C25 0.834 -0.224 -1.096
H26 1.131 -0.977 -0.361
H27 0.186 2.353 2.349

Bonds of each atom but hydrogen, with their lengths:
C1: C9 1.505, C11 1.503, H19 1.080, H20 1.079
C2: H12 1.090, H15 1.085, C21 1.503, H27 1.092
O3: C21 1.213
O6: C18 1.218
C9: C1 1.505, C11 1.500, H14 1.082, C25 1.504
N10: C17 1.453, C18 1.356, C25 1.452
C11: C1 1.503, H8 1.079, C9 1.500, H24 1.081
C13: H5 1.089, H7 1.092, C17 1.531, C21 1.516
C17: N10 1.453, C13 1.531, H22 1.086, H23 1.091
C18: H4 1.099, O6 1.218, N10 1.356
C21: C2 1.503, O3 1.213, C13 1.516
C25: C9 1.504, N10 1.452, H16 1.091, H26 1.093

Double bonds: O3=C21, O6=C18

SMILES: CC(=O)CCN(C=O)CC1CC1

Atoms in the order of the SMILES: C2, C21, O3, C13, C17, N10, C18, O6, C25, C9, C11, C1


Positions:
H1 -1.926 -1.212 3.778
H2 1.693 1.572 -1.285
C3 0.249 0.130 -0.559
H4 -1.163 -0.943 1.461
C5 -1.280 -0.399 4.092
H6 -0.407 -0.684 -0.854
H7 -0.621 0.769 5.723
S8 0.052 -0.863 -3.562
C9 1.041 0.761 -1.585
C10 -0.511 -0.130 1.766
C11 0.280 0.497 0.740
C12 0.541 -0.727 -5.290
C13 1.030 0.416 -2.887
H14 1.605 -0.913 -5.405
C15 -0.484 0.236 3.065
H16 -1.866 -0.539 6.120
H17 1.655 0.943 -3.596
C18 -1.256 -0.037 5.383
H19 0.281 0.251 -5.686
H20 -0.014 -1.488 -5.831
H21 0.933 1.310 1.042
H22 0.166 1.048 3.372

Bonds of each atom but hydrogen, with their lengths:
C3: H6 1.086, C9 1.442, C11 1.350
C5: H1 1.085, C15 1.446, C18 1.341
S8: C12 1.801, C13 1.746
C9: H2 1.083, C3 1.442, C13 1.347
C10: H4 1.086, C11 1.439, C15 1.350
C11: C3 1.350, C10 1.439, H21 1.086
C12: S8 1.801, H14 1.086, H19 1.087, H20 1.086
C13: S8 1.746, C9 1.347, H17 1.082
C15: C5 1.446, C10 1.350, H22 1.084
C18: C5 1.341, H7 1.081, H16 1.080

Double bonds: C3=C11, C5=C18, C9=C13, C10=C15

SMILES: C=C/C=C/C=C/C=C\SC

Atoms in the order of the SMILES: C18, C5, C15, C10, C11, C3, C9, C13, S8, C12


Positions:
C1 0.704 1.331 0.648
C2 0.484 -0.413 -1.810
H3 -0.506 -3.547 -1.911
C4 -0.208 -2.524 -1.775
H5 0.889 3.358 1.171
O6 -0.328 -2.036 -0.514
C7 -0.872 2.562 2.068
C8 0.097 -0.743 -0.545
N9 -1.814 2.702 2.729
H10 -0.512 0.085 2.732
C11 0.051 0.016 0.695
H12 1.596 1.402 0.037
H13 0.849 0.546 -2.134
C14 0.307 2.453 1.268
H15 -0.983 -1.447 1.805
C16 -0.518 -0.473 1.810
H17 0.478 -1.695 -3.663
C18 0.284 -1.579 -2.612

Bonds of each atom but hydrogen, with their lengths:
C1: C11 1.469, H12 1.084, C14 1.342
C2: C8 1.363, H13 1.076, C18 1.429
C4: H3 1.074, O6 1.357, C18 1.355
O6: C4 1.357, C8 1.361
C7: N9 1.159, C14 1.429
C8: C2 1.363, O6 1.361, C11 1.455
N9: C7 1.159
C11: C1 1.469, C8 1.455, C16 1.344
C14: C1 1.342, H5 1.080, C7 1.429
C16: H10 1.078, C11 1.344, H15 1.079
C18: C2 1.429, C4 1.355, H17 1.075

Double bonds: C1=C14, C11=C16
Triple bond: C7#N9
Aromatic bonds: C2:C8, C2:C18, C4:O6, C4:C18, O6:C8

SMILES: C=C(/C=C\C#N)c1ccco1

Atoms in the order of the SMILES: C16, C11, C1, C14, C7, N9, C8, C2, C18, C4, O6